Distorted molecules: calculated positions (Å), displacements from the relaxed shape (Å), forces (kcal/mol/Å, ±0.2) and work on the way back, half of force times distance (kcal/mol); atoms in the order of the SMILES, hydrogens last

# C=CO[C@@H](O)/C=C\[C@@H]1CO1

Positions:
C1 0.118 -0.277 3.231
C2 -0.684 -0.304 2.215
O3 -0.117 -0.680 1.031
C4 -1.186 -0.789 -0.058
O5 -1.951 0.375 -0.262
C6 -0.452 -1.260 -1.266
C7 0.346 -0.543 -2.066
C8 0.947 0.792 -1.999
C9 1.491 1.399 -0.820
O10 0.252 1.774 -1.262
H11 -0.319 0.009 4.265
H12 1.181 -0.434 3.241
H13 -1.698 -0.184 2.259
H14 -1.806 -1.481 0.230
H15 -1.259 1.160 -0.595
H16 -0.620 -2.282 -1.506
H17 0.840 -1.207 -2.913
H18 1.323 1.119 -2.903
H19 1.549 0.816 0.152
H20 2.286 2.173 -0.796

Displacements:
C1 0.037 -0.006 -0.044
C2 0.013 0.044 0.015
O3 0.064 -0.069 0.067
C4 -0.019 -0.036 0.002
O5 -0.053 -0.033 -0.024
C6 -0.022 -0.004 0.012
C7 -0.093 0.069 -0.003
C8 0.002 0.014 0.001
C9 -0.031 0.029 -0.036
O10 0.030 0.010 -0.015
H11 0.042 0.061 0.032
H12 0.033 -0.014 0.031
H13 0.068 0.003 0.028
H14 0.081 0.027 -0.029
H15 0.024 0.085 -0.012
H16 0.013 0.008 0.022
H17 -0.020 -0.031 -0.025
H18 0.020 -0.044 0.043
H19 0.039 0.032 0.029
H20 0.012 0.031 0.082

Forces:
C1 -1.6 29.0 112.4
C2 51.2 -28.0 -34.5
O3 -50.6 8.2 -48.9
C4 92.7 101.5 -23.1
O5 69.0 47.7 -10.5
C6 3.7 25.6 2.2
C7 41.8 -64.8 -39.3
C8 -20.7 -28.2 6.2
C9 65.1 -10.8 86.1
O10 -46.1 32.8 -2.3
H11 16.8 -12.4 -44.1
H12 1.9 -3.2 -10.4
H13 -54.6 11.7 -1.0
H14 -80.5 -84.7 42.7
H15 -49.8 -66.7 24.5
H16 -1.1 -14.4 -7.1
H17 -25.0 36.7 36.4
H18 13.2 18.4 -41.7
H19 -11.7 11.2 -30.9
H20 -13.8 -9.5 -16.6

Work:
C1 2.6
C2 0.5
O3 3.5
C4 2.7
O5 2.5
C6 0.1
C7 4.1
C8 0.2
C9 2.7
O10 0.5
H11 0.7
H12 0.1
H13 1.9
H14 5.0
H15 3.6
H16 0.1
H17 0.8
H18 1.2
H19 0.5
H20 0.9

Sum of the work: 34.3 kcal/mol. Energy above the relaxed shape: 34.7 kcal/mol

# C#C[C@@H]1C[C@@H]1/C=C/[S@](C)=O

Positions:
C1 0.128 -1.951 1.629
C2 0.792 -1.742 0.601
C3 1.617 -1.467 -0.516
C4 2.495 -0.211 -0.607
C5 1.190 -0.320 -1.449
C6 -0.031 0.497 -1.266
C7 -0.268 1.182 -0.098
S8 -1.760 2.039 -0.030
C9 -2.529 1.081 1.324
O10 -2.539 1.792 -1.261
H11 -0.506 -2.200 2.469
H12 1.974 -2.330 -1.050
H13 2.363 0.386 0.291
H14 3.455 -0.262 -1.034
H15 1.396 -0.572 -2.472
H16 -0.753 0.490 -2.066
H17 0.445 1.253 0.740
H18 -2.516 -0.005 0.990
H19 -1.852 1.102 2.241
H20 -3.419 1.495 1.558

Displacements:
C1 -0.012 0.026 0.034
C2 -0.018 0.017 -0.014
C3 0.008 0.024 0.032
C4 0.037 0.038 -0.017
C5 -0.059 -0.004 0.020
C6 -0.065 0.015 -0.043
C7 -0.022 0.018 0.017
S8 0.027 0.001 -0.019
C9 -0.075 0.029 -0.015
O10 0.033 0.096 -0.043
H11 -0.063 -0.015 0.013
H12 -0.023 0.036 -0.003
H13 -0.049 -0.010 0.017
H14 0.029 0.059 0.027
H15 -0.044 -0.047 0.040
H16 -0.028 0.008 -0.067
H17 0.035 -0.013 0.000
H18 -0.004 -0.024 -0.014
H19 -0.046 -0.045 0.033
H20 0.024 0.048 -0.003

Forces:
C1 24.7 6.4 -46.4
C2 -36.0 -13.3 78.1
C3 6.1 14.5 -24.6
C4 -70.9 -7.5 21.9
C5 32.6 1.9 -0.2
C6 21.4 10.7 52.5
C7 18.1 -35.9 -42.5
S8 -22.8 28.2 24.1
C9 104.1 -61.1 -3.8
O10 1.8 -8.5 -0.7
H11 10.4 4.7 -12.8
H12 1.2 -4.6 -0.1
H13 9.0 2.8 -6.2
H14 17.1 -1.7 -13.1
H15 -0.6 -0.8 -7.8
H16 -5.0 3.0 1.8
H17 -13.2 -0.4 -11.3
H18 -12.2 30.7 6.8
H19 -16.3 5.9 -27.4
H20 -69.4 25.1 11.4

Work:
C1 0.9
C2 0.3
C3 0.2
C4 1.6
C5 1.0
C6 1.7
C7 0.9
S8 0.5
C9 4.8
O10 0.4
H11 0.4
H12 0.1
H13 0.3
H14 0.0
H15 0.1
H16 0.0
H17 0.2
H18 0.4
H19 0.2
H20 0.2

Sum of the work: 14.3 kcal/mol. Energy above the relaxed shape: 14.1 kcal/mol